**Calculated reaction energies (isolated molecules, 298.15 K, ±0.8 kcal/mol)**

reaction: type; heat of reaction (kcal/mol)
CC(=O)OCNS(=O)(=O)CN(C)C + ClCl → CN(C)CS(=O)(=O)NCOC(=O)CCl + Cl: chlorination of a saturated carbon; -22.4
CC(=O)OCNS(=O)(=O)CN(C)C + O → CC(=O)O + CN(C)CS(=O)(=O)NCO: hydrolysis of the C(=O)-O bond; -0.7
CC(=O)OCNS(=O)(=O)CN(C)C + C → CC + CN(C)CS(=O)(=O)NCOC=O: exchange of groups with methane; 11.7
CC(=O)OCNS(=O)(=O)CN(C)C + ClCl → CC(=O)OCNS(=O)(=O)C(Cl)N(C)C + Cl: chlorination of a saturated carbon; -28.7